## Bonds broken and formed, calculated (gas phase, 298.15 K, bond dissociation enthalpies in kJ/mol, machine-learned potential, ±2 kJ/mol)

ClC1NC1C1CCC1 + CCl (chloromethane) → C (methane) + ClC1CCC1C1NC1Cl; broken H-C in ClC1NC1C1CCC1 423.1, C-Cl in CCl (chloromethane) 349.7; formed H-C in C (methane) 438.0, C-Cl in ClC1CCC1C1NC1Cl 372.3; ΔH 772.8 - 810.3 = -37.5 kJ/mol